**Computed enthalpies of isomers of C6H11BO2S2 (isolated molecules, 298.15 K, from a machine-learned potential, ±0.009 eV)**

isomer: enthalpy above the lowest of these (eV)
C=C[C@@H](SC)S/C=C/B(O)O: 0.019
C=C[C@@H](SC)S/C=C\B(O)O: 0.000